Calculated positions (Å) and forces (eV/Å, ±0.009), a distorted molecule. Atoms in the order of the SMILES, hydrogens last

**C#CC[C@@H](C=O)COC**

Energy above the relaxed shape: 1.614 eV

atom x y z Fx Fy Fz
C1 0.600 2.935 1.397 1.840 4.624 -0.663
C2 0.266 1.815 1.546 -1.637 -2.523 -0.207
C3 -0.302 0.466 1.598 1.609 0.367 0.812
C4 0.622 -0.482 0.840 -3.588 -1.170 0.855
C5 0.251 -1.928 1.057 -4.189 -1.301 4.654
O6 -0.547 -2.250 2.037 3.395 0.984 -4.075
C7 0.450 -0.224 -0.564 5.544 0.264 -5.810
O8 -0.734 -0.415 -1.132 -4.461 -1.949 0.735
C9 -0.904 -0.282 -2.519 -0.769 1.379 -0.003
H10 0.992 3.968 1.229 -0.712 -1.770 0.392
H11 -0.317 0.214 2.626 -0.184 -0.606 1.055
H12 -1.307 0.404 1.248 -0.575 0.103 -0.486
H13 1.603 -0.455 1.160 2.268 0.768 0.332
H14 0.603 -2.727 0.389 0.151 0.320 0.064
H15 1.194 -1.004 -1.140 -0.876 1.669 1.073
H16 0.766 0.801 -0.931 0.467 -0.713 0.956
H17 -0.653 0.779 -2.709 -0.217 -0.329 -0.591
H18 -2.009 -0.466 -2.799 1.911 0.175 0.699
H19 -0.237 -0.901 -3.121 0.024 -0.289 0.207